# Bond dissociation enthalpies, calculated (isolated molecules, 298.15 K, some bonds left out, machine-learned potential, ±0.5 kcal/mol)

## O=C(OO)c1ccc(F)o1

bond,radicals formed,bond dissociation enthalpy (kcal/mol)
C-O,O=[C]c1ccc(F)o1 + [O]O,80.0
O-O,[O]C(=O)c1ccc(F)o1 + hydroxyl radical ([OH]),45.8
C-F,O=C(OO)c1cc[c]o1 + fluorine atom ([F]),130.8
O-H,[O]OC(=O)c1ccc(F)o1 + hydrogen atom ([H]),96.6
C-H,O=C(OO)c1[c]cc(F)o1 + hydrogen atom ([H]),121.3
C-H,O=C(OO)c1c[c]c(F)o1 + hydrogen atom ([H]),122.6

## CC(=O)Nc1cccc(NC(=O)CCl)c1

bond,radicals formed,bond dissociation enthalpy (kcal/mol)
C-C,methyl radical ([CH3]) + O=[C]Nc1cccc(NC(=O)CCl)c1,88.0
C-N,acetyl radical (C[C]=O) + [NH]c1cccc(NC(=O)CCl)c1,84.0
C-N,CC([NH])=O + O=C(CCl)Nc1c[c]ccc1,110.5
C-N,CC(=O)Nc1c[c]ccc1 + [NH]C(=O)CCl,114.0
C-N,CC(=O)Nc1cccc([NH])c1 + O=[C]CCl,86.3
C-C,CC(=O)Nc1cccc(N[C]=O)c1 + [CH2]Cl,85.2
C-Cl,[CH2]C(=O)Nc1cccc(NC(C)=O)c1 + chlorine atom ([Cl]),79.6
C-H,[CH2]C(=O)Nc1cccc(NC(=O)CCl)c1 + hydrogen atom ([H]),97.9
N-H,CC(=O)[N]c1cccc(NC(=O)CCl)c1 + hydrogen atom ([H]),97.3
C-H,CC(=O)Nc1[c]ccc(NC(=O)CCl)c1 + hydrogen atom ([H]),113.8
C-H,CC(=O)Nc1c[c]cc(NC(=O)CCl)c1 + hydrogen atom ([H]),112.9
C-H,CC(=O)Nc1cc[c]c(NC(=O)CCl)c1 + hydrogen atom ([H]),114.1
N-H,CC(=O)Nc1cccc([N]C(=O)CCl)c1 + hydrogen atom ([H]),99.1
C-H,CC(=O)Nc1cccc(NC(=O)[CH]Cl)c1 + hydrogen atom ([H]),92.8
C-H,CC(=O)Nc1[c]c(NC(=O)CCl)ccc1 + hydrogen atom ([H]),113.5

## C#CCCC(C)C(C)(C)C

bond,radicals formed,bond dissociation enthalpy (kcal/mol)
C-C,[C]#C + [CH2]CC(C)C(C)(C)C,124.7
C-C,C#C[CH2] + [CH2]C(C)C(C)(C)C,77.3
C-C,C#CC[CH2] + C[CH]C(C)(C)C,86.5
C-C,C#CCC[CH]C(C)(C)C + methyl radical ([CH3]),86.2
C-C,C#CCC[CH]C + tert-butyl radical (C[C](C)C),81.9
C-C,C#CCCC(C)[C](C)C + methyl radical ([CH3]),84.4
C-H,[C]#CCCC(C)C(C)(C)C + hydrogen atom ([H]),133.0
C-H,C#C[CH]CC(C)C(C)(C)C + hydrogen atom ([H]),88.2
C-H,C#CC[CH]C(C)C(C)(C)C + hydrogen atom ([H]),98.5
C-H,C#CCC[C](C)C(C)(C)C + hydrogen atom ([H]),96.5
C-H,C#CCCC([CH2])C(C)(C)C + hydrogen atom ([H]),100.0
C-H,C#CCCC(C)C([CH2])(C)C + hydrogen atom ([H]),101.4

## NCC=NN

bond,radicals formed,bond dissociation enthalpy (kcal/mol)
C-N,amino radical ([NH2]) + [CH2]C=NN,69.2
C-C,[CH2]N + [CH]=NN,86.1
N-N,[N]=CCN + amino radical ([NH2]),61.8
N-H,[NH]CC=NN + hydrogen atom ([H]),100.9
C-H,N[CH]C=NN + hydrogen atom ([H]),78.1
C-H,NC[C]=NN + hydrogen atom ([H]),100.6
N-H,[NH]N=CCN + hydrogen atom ([H]),90.3

## NCC(=O)OCO

bond,radicals formed,bond dissociation enthalpy (kcal/mol)
C-N,amino radical ([NH2]) + [CH2]C(=O)OCO,82.3
C-C,[CH2]N + O=[C]OCO,87.7
C-O,NC[C]=O + [O]CO,98.5
C-O,[CH2]OC(=O)CN + hydroxyl radical ([OH]),100.7
N-H,[NH]CC(=O)OCO + hydrogen atom ([H]),100.9
C-H,N[CH]C(=O)OCO + hydrogen atom ([H]),80.0
C-H,NCC(=O)O[CH]O + hydrogen atom ([H]),98.2
O-H,NCC(=O)OC[O] + hydrogen atom ([H]),107.3

## O=[N+]([O-])CCc1cccc(C2CC2)c1

bond,radicals formed,bond dissociation enthalpy (kcal/mol)
C-C,[CH2][N+](=O)[O-] + [CH2]c1cccc(C2CC2)c1,79.3
C-C,[CH2]C[N+](=O)[O-] + [c]1cccc(C2CC2)c1,104.7
C-C,O=[N+]([O-])CCc1c[c]ccc1 + [CH]1CC1,113.3
C-H,O=[N+]([O-])[CH]Cc1cccc(C2CC2)c1 + hydrogen atom ([H]),97.4
C-H,O=[N+]([O-])C[CH]c1cccc(C2CC2)c1 + hydrogen atom ([H]),89.8
C-H,O=[N+]([O-])CCc1[c]ccc(C2CC2)c1 + hydrogen atom ([H]),112.9
C-H,O=[N+]([O-])CCc1c[c]cc(C2CC2)c1 + hydrogen atom ([H]),112.6
C-H,O=[N+]([O-])CCc1cc[c]c(C2CC2)c1 + hydrogen atom ([H]),113.1
C-H,O=[N+]([O-])CCc1cccc([C]2CC2)c1 + hydrogen atom ([H]),98.5
C-H,O=[N+]([O-])CCc1cccc(C2[CH]C2)c1 + hydrogen atom ([H]),109.1
C-H,O=[N+]([O-])CCc1[c]c(C2CC2)ccc1 + hydrogen atom ([H]),112.4
C-N,O=[N+][O-] + [CH2]Cc1cccc(C2CC2)c1,63.1